Reaction energies, computed (isolated molecules, 298.15 K, from a machine-learned potential, ±0.03 eV)

reaction	ΔH (eV)	Gibbs energy of reaction (eV)
O=C(C=CCBr)CO + C ⇌ C=CCBr + CC(=O)CO	0.196	0.080
O=C(C=CCBr)CO + Cl ⇌ O=C(CO)C(Cl)CCBr	-0.526	-0.029
O=C(C=CCBr)CO + C=CC=C ⇌ O=C(CO)C1CC=CCC1CBr	-1.758	-1.089
O=C(C=CCBr)CO + CN ⇌ CN=C(C=CCBr)CO + O	-0.084	-0.032
O=C(C=CCBr)CO + [H][H] ⇌ OCC(O)C=CCBr	-0.578	-0.204
O=C(C=CCBr)CO ⇌ O=CC(=O)C=CCBr + [H][H]	1.034	0.645
O=C(C=CCBr)CO + Br ⇌ O=C(CO)CC(Br)CBr	-0.722	-0.238
O=C(C=CCBr)CO + ClCl ⇌ O=C(C=CC(Cl)Br)CO + Cl	-1.076	-1.048
OCCCc1cccc(F)c1 + ClCl ⇌ OC(Cl)CCc1cccc(F)c1 + Cl	-1.504	-1.466
OCCCc1cccc(F)c1 ⇌ C=CCc1cccc(F)c1 + O	0.401	-0.085
OCCCc1cccc(F)c1 + ClCl ⇌ OCCCc1cc(F)cc(Cl)c1 + Cl	-1.263	-1.234
OCCCc1cccc(F)c1 + O[N+](=O)[O-] ⇌ O=[N+]([O-])c1ccc(F)cc1CCCO + O	-1.222	-1.138
OCCCc1cccc(F)c1 + ClCl ⇌ OCCC(Cl)c1cccc(F)c1 + Cl	-1.296	-1.272
OCCCc1cccc(F)c1 + C ⇌ CCCO + Cc1cccc(F)c1	0.155	0.022
OCCCc1cccc(F)c1 + O[N+](=O)[O-] ⇌ O=[N+]([O-])c1ccc(CCCO)cc1F + O	-1.041	-0.977
OCCCc1cccc(F)c1 + ClCl ⇌ OCCCc1cccc(F)c1Cl + Cl	-1.191	-1.158
C=CCOC(=O)C(C)O + C ⇌ C=C + CCOC(=O)C(C)O	0.142	0.100
C=CCOC(=O)C(C)O + Cl ⇌ CC(O)C(=O)OCCCCl	-0.704	-0.227
C=CCOC(=O)C(C)O ⇌ C=CCOC(=O)C(C)=O + [H][H]	0.919	0.525
C=CCOC(=O)C(C)O + O ⇌ C=CCO + CC(O)C(=O)O	0.184	0.120
C=CCOC(=O)C(C)O + ClCl ⇌ C=CC(Cl)OC(=O)C(C)O + Cl	-1.272	-1.247
C=CCOC(=O)C(C)O + ClCl ⇌ C=CCOC(=O)C(C)(O)Cl + Cl	-1.391	-1.343
C=CCOC(=O)C(C)O + C ⇌ C=CC + COC(=O)C(C)O	0.160	0.067
C=CCOC(=O)C(C)O + C=CC=C ⇌ CC(O)C(=O)OCC1CC=CCC1	-1.779	-1.122